## Calculated enthalpies of homolysis of CSc1cc2ccc(CO)cc2o1 (gas phase, 298.15 K, from a machine-learned potential, ±0.6 kcal/mol)

bond	radicals formed	enthalpy of homolysis (kcal/mol)
C-H	CSc1[c]c2ccc(CO)cc2o1 + [H]	120.5
C-H	CSc1cc2ccc(CO)[c]c2o1 + [H]	115.1
C-H	CSc1cc2[c]cc(CO)cc2o1 + [H]	113.4
C-H	CSc1cc2c[c]c(CO)cc2o1 + [H]	113.2
O-H	CSc1cc2ccc(C[O])cc2o1 + [H]	105.0
C-C	CSc1cc2cc[c]cc2o1 + [CH2]O	99.5
C-H	[CH2]Sc1cc2ccc(CO)cc2o1 + [H]	95.7
C-S	C[S] + OCc1ccc2c[c]oc2c1	93.8
C-H	CSc1cc2ccc([CH]O)cc2o1 + [H]	82.3
C-O	[CH2]c1ccc2cc(SC)oc2c1 + [OH]	80.4
C-S	[CH3] + OCc1ccc2cc([S])oc2c1	60.7